## Geometry (calculated, isolated molecules, Å, at the energy minimum)

47
C15H23BF2N2O4
H -1.99 -1.57 1.51
H 2.36 2.05 -0.31
H 2.61 -4.32 0.87
H 1.56 2.14 -2.54
H 2.31 -3.09 -1.08
B 2.43 -2.38 1.00
H -2.68 -4.04 -0.13
H 1.19 -0.01 0.48
H 0.77 -1.51 -2.02
C 0.45 -0.27 -0.27
C -1.67 -2.40 -1.10
C -1.59 2.42 -0.63
H -3.13 3.76 0.04
H 0.09 -3.64 -0.98
H 2.00 0.43 -2.56
H -3.59 -2.53 -0.05
H -1.55 6.37 1.12
C 0.78 -1.62 -0.92
H -0.11 -3.73 1.21
H 3.17 -0.43 -0.71
C -1.21 4.23 0.88
C 0.12 3.85 0.91
H -1.82 -1.32 -1.19
H -2.09 -3.23 2.11
O 3.22 -1.31 -1.10
C -2.59 -2.96 -0.03
O 2.61 -3.63 1.53
C -2.09 3.49 0.08
N -0.40 -2.81 0.91
C -1.68 5.42 1.65
H -2.24 1.82 -1.26
C 2.18 -2.13 -0.56
C -0.26 -2.69 -0.56
H 2.79 -1.58 2.72
C 1.68 1.25 -1.92
C -1.82 -2.62 1.25
H -0.35 0.63 -2.06
O 2.72 1.44 -0.98
O 2.59 -1.31 1.83
F -1.00 5.52 2.82
N 0.61 2.81 0.22
H -0.50 -0.34 0.27
H -1.82 -2.84 -2.08
C 0.34 0.91 -1.26
C -0.24 2.10 -0.54
H 0.83 4.39 1.51
F -3.00 5.30 1.95

Structure: OC[C@@H](C[C@H]([C@@H]1CCCN1)[C@@H](O)B(O)O)c1ccc(C(F)F)cn1